Conformers (computed, isolated molecules, atoms numbered as in the SMILES, hydrogens last, from a machine-learned potential, ±0.4 kJ/mol)

CC(C)COC(=O)/C=C\C1CCC1:

conformer,shape,relative energy (kJ/mol)
1,C1-C2-C4-O5 62°; C2-C4-O5-C6 -176°; C4-O5-C6-O7 0°; O5-C6-C8-C9 -172°; C8-C9-C10-C11 136°,0.00
2,C1-C2-C4-O5 -179°; C2-C4-O5-C6 82°; C4-O5-C6-O7 0°; O5-C6-C8-C9 170°; C8-C9-C10-C11 -147°,0.03
3,C1-C2-C4-O5 -177°; C2-C4-O5-C6 84°; C4-O5-C6-O7 1°; O5-C6-C8-C9 -171°; C8-C9-C10-C11 -101°,0.39
4,C1-C2-C4-O5 -62°; C2-C4-O5-C6 -180°; C4-O5-C6-O7 0°; O5-C6-C8-C9 173°; C8-C9-C10-C11 109°,1.45
5,C1-C2-C4-O5 63°; C2-C4-O5-C6 -102°; C4-O5-C6-O7 0°; O5-C6-C8-C9 -169°; C8-C9-C10-C11 143°,1.94

CC(C)COC(=O)/C=C/c1ccc(C#N)cc1:

conformer,shape,relative energy (kJ/mol)
1,C1-C2-C4-O5 60°; C2-C4-O5-C6 84°; C4-O5-C6-O7 1°; O5-C6-C8-C9 -179°; C8-C9-C10-C11 -172°,0.00
2,C1-C2-C4-O5 62°; C2-C4-O5-C6 -179°; C4-O5-C6-O7 0°; O5-C6-C8-C9 180°; C8-C9-C10-C11 0°,0.17
3,C1-C2-C4-O5 62°; C2-C4-O5-C6 -180°; C4-O5-C6-O7 0°; O5-C6-C8-C9 -179°; C8-C9-C10-C11 2°,1.42
4,C1-C2-C4-O5 -62°; C2-C4-O5-C6 104°; C4-O5-C6-O7 1°; O5-C6-C8-C9 179°; C8-C9-C10-C11 173°,1.79
5,C1-C2-C4-O5 -61°; C2-C4-O5-C6 -108°; C4-O5-C6-O7 -1°; O5-C6-C8-C9 177°; C8-C9-C10-C11 169°,3.03

CC(C)COC(=O)/C=C\c1ccc(C#N)cc1:

conformer,shape,relative energy (kJ/mol)
1,C1-C2-C4-O5 -60°; C2-C4-O5-C6 -178°; C4-O5-C6-O7 5°; O5-C6-C8-C9 49°; C8-C9-C10-C11 -139°,0.00
2,C1-C2-C4-O5 62°; C2-C4-O5-C6 176°; C4-O5-C6-O7 -3°; O5-C6-C8-C9 -46°; C8-C9-C10-C11 137°,0.87
3,C1-C2-C4-O5 175°; C2-C4-O5-C6 178°; C4-O5-C6-O7 -1°; O5-C6-C8-C9 -178°; C8-C9-C10-C11 148°,2.12
4,C1-C2-C4-O5 59°; C2-C4-O5-C6 171°; C4-O5-C6-O7 3°; O5-C6-C8-C9 22°; C8-C9-C10-C11 50°,2.27
5,C1-C2-C4-O5 -179°; C2-C4-O5-C6 86°; C4-O5-C6-O7 6°; O5-C6-C8-C9 23°; C8-C9-C10-C11 -63°,4.49